**Computed proton affinities (gas phase, 298.15 K, ±0.02 eV)**

**ON=Cc1ccsn1**

ion formed	atom	proton affinity (eV)
ON=Cc1ccs[nH+]1	N	9.206
O[NH+]=Cc1ccsn1	N	9.183

**ON=Cc1cnc[nH]1**

ion formed	atom	proton affinity (eV)
ON=Cc1c[nH+]c[nH]1	N	9.727
O[NH+]=Cc1cnc[nH]1	N	8.969
[OH2+]N=Cc1cnc[nH]1	O	7.688

**ON=Cc1cnco1**

ion formed	atom	proton affinity (eV)
ON=Cc1c[nH+]co1	N	9.106
O[NH+]=Cc1cnco1	N	8.722
[OH2+]N=Cc1cnco1	O	7.671

**ON=Cc1cncs1**

ion formed	atom	proton affinity (eV)
ON=Cc1c[nH+]cs1	N	9.387
[OH2+]N=Cc1cncs1	O	7.649

**ON=Cc1cnno1**

ion formed	atom	proton affinity (eV)
ON=Cc1c[nH+]no1	N	8.393
ON=Cc1cn[nH+]o1	N	8.150

**ON=Cc1cnoc1**

ion formed	atom	proton affinity (eV)
ON=Cc1c[nH+]oc1	N	8.710
O[NH+]=Cc1cnoc1	N	8.674
[OH2+]N=Cc1cnoc1	O	7.506